**Conformers (calculated, gas phase, atoms numbered as in the SMILES, hydrogens last, from a machine-learned potential, ±0.4 kJ/mol)**

**O=CC1C=CC=C1**

{"conformer": "1", "shape": "O1-C2-C3-C4 -125°", "relative_energy_kj_per_mol": 0.0}
{"conformer": "2", "shape": "O1-C2-C3-C4 -10°", "relative_energy_kj_per_mol": 9.0}

**C=C[C@H](C#CC)OC(=O)CP(C)C**

{"conformer": "1", "shape": "C1-C2-C3-C4 -120°; C2-C3-O7-C8 -160°; C3-O7-C8-O9 3°; O7-C8-C10-P11 93°; C8-C10-P11-C12 52°", "relative_energy_kj_per_mol": 0.0}
{"conformer": "2", "shape": "C1-C2-C3-C4 -131°; C2-C3-O7-C8 -89°; C3-O7-C8-O9 -2°; O7-C8-C10-P11 -98°; C8-C10-P11-C12 -56°", "relative_energy_kj_per_mol": 0.5}
{"conformer": "3", "shape": "C1-C2-C3-C4 -1°; C2-C3-O7-C8 -88°; C3-O7-C8-O9 2°; O7-C8-C10-P11 95°; C8-C10-P11-C12 -42°", "relative_energy_kj_per_mol": 0.5}
{"conformer": "4", "shape": "C1-C2-C3-C4 123°; C2-C3-O7-C8 -160°; C3-O7-C8-O9 5°; O7-C8-C10-P11 90°; C8-C10-P11-C12 -57°", "relative_energy_kj_per_mol": 0.9}
{"conformer": "5", "shape": "C1-C2-C3-C4 124°; C2-C3-O7-C8 -153°; C3-O7-C8-O9 1°; O7-C8-C10-P11 -96°; C8-C10-P11-C12 -54°", "relative_energy_kj_per_mol": 3.8}

**COC(=O)[C@H]1CCCC[C@H]1/C(=C/[C@H]1[C@H]2C[C@H]2C[C@@H]1C=O)CN**

{"conformer": "1", "shape": "C1-O2-C3-O4 -4°; O2-C3-C5-C6 87°; C9-C10-C11-C12 -114°; C11-C12-C13-C14 130°; C17-C18-C19-O20 0°; C3 on C5 axial; C11 on C10 equatorial", "relative_energy_kj_per_mol": 0.0}
{"conformer": "2", "shape": "C1-O2-C3-O4 3°; O2-C3-C5-C6 -90°; C9-C10-C11-C12 135°; C11-C12-C13-C14 121°; C17-C18-C19-O20 -1°; C3 on C5 axial; C11 on C10 equatorial", "relative_energy_kj_per_mol": 7.6}
{"conformer": "3", "shape": "C1-O2-C3-O4 1°; O2-C3-C5-C6 -47°; C9-C10-C11-C12 -130°; C11-C12-C13-C14 120°; C17-C18-C19-O20 0°; C3 on C5 axial; C11 on C10 equatorial", "relative_energy_kj_per_mol": 8.9}
{"conformer": "4", "shape": "C1-O2-C3-O4 2°; O2-C3-C5-C6 -23°; C9-C10-C11-C12 -136°; C11-C12-C13-C14 130°; C17-C18-C19-O20 140°; C3 on C5 equatorial; C11 on C10 axial", "relative_energy_kj_per_mol": 10.8}
{"conformer": "5", "shape": "C1-O2-C3-O4 -3°; O2-C3-C5-C6 157°; C9-C10-C11-C12 -130°; C11-C12-C13-C14 128°; C17-C18-C19-O20 -112°; C3 on C5 equatorial; C11 on C10 axial; hydrogen bond N22-H···O20 2.25 Å", "relative_energy_kj_per_mol": 19.1}

**COC(=O)[C@H]1CCCC[C@H]1/C(=C\[C@H]1[C@H]2C[C@H]2C[C@@H]1C=O)CN**

{"conformer": "1", "shape": "C1-O2-C3-O4 -1°; O2-C3-C5-C6 130°; C9-C10-C11-C12 -141°; C11-C12-C13-C14 117°; C17-C18-C19-O20 -100°; C3 on C5 axial; C11 on C10 equatorial", "relative_energy_kj_per_mol": 0.0}
{"conformer": "2", "shape": "C1-O2-C3-O4 -1°; O2-C3-C5-C6 137°; C9-C10-C11-C12 -146°; C11-C12-C13-C14 117°; C17-C18-C19-O20 117°; C3 on C5 axial; C11 on C10 equatorial", "relative_energy_kj_per_mol": 2.0}
{"conformer": "3", "shape": "C1-O2-C3-O4 -1°; O2-C3-C5-C6 -46°; C9-C10-C11-C12 51°; C11-C12-C13-C14 125°; C17-C18-C19-O20 -10°; C3 on C5 axial; C11 on C10 equatorial", "relative_energy_kj_per_mol": 2.1}
{"conformer": "4", "shape": "C1-O2-C3-O4 2°; O2-C3-C5-C6 -85°; C9-C10-C11-C12 -90°; C11-C12-C13-C14 130°; C17-C18-C19-O20 -4°; C3 on C5 axial; C11 on C10 equatorial", "relative_energy_kj_per_mol": 8.2}
{"conformer": "5", "shape": "C1-O2-C3-O4 -4°; O2-C3-C5-C6 -50°; C9-C10-C11-C12 29°; C11-C12-C13-C14 130°; C17-C18-C19-O20 -10°", "relative_energy_kj_per_mol": 24.4}

**NN[C@H]1CC[C@H]1S(N)(=O)=O**

{"conformer": "1", "shape": "H11-N1-N2-C3 -154°; N1-N2-C3-C4 -180°; C5-C6-S7-N8 -71°; C6-S7-N8-H20 -113°; hydrogen bond N1-H···O9 2.26 Å", "relative_energy_kj_per_mol": 0.0}
{"conformer": "2", "shape": "H11-N1-N2-C3 -88°; N1-N2-C3-C4 -178°; C5-C6-S7-N8 174°; C6-S7-N8-H20 125°", "relative_energy_kj_per_mol": 5.9}
{"conformer": "3", "shape": "H11-N1-N2-C3 87°; N1-N2-C3-C4 176°; C5-C6-S7-N8 173°; C6-S7-N8-H20 97°", "relative_energy_kj_per_mol": 8.1}
{"conformer": "4", "shape": "H11-N1-N2-C3 -81°; N1-N2-C3-C4 76°; C5-C6-S7-N8 50°; C6-S7-N8-H20 -151°", "relative_energy_kj_per_mol": 8.7}
{"conformer": "5", "shape": "H11-N1-N2-C3 151°; N1-N2-C3-C4 -41°; C5-C6-S7-N8 -76°; C6-S7-N8-H20 -111°; hydrogen bond N1-H···O10 2.12 Å", "relative_energy_kj_per_mol": 11.8}

**NC(=O)/C=C\[C@H](C=O)Cc1ccccc1**

{"conformer": "1", "shape": "H16-N1-C2-O3 174°; N1-C2-C4-C5 174°; C4-C5-C6-C7 -156°; C5-C6-C7-O8 -6°; C5-C6-C9-C10 -171°", "relative_energy_kj_per_mol": 0.0}
{"conformer": "2", "shape": "H16-N1-C2-O3 -170°; N1-C2-C4-C5 -163°; C4-C5-C6-C7 -87°; C5-C6-C7-O8 -120°; C5-C6-C9-C10 -62°", "relative_energy_kj_per_mol": 1.9}
{"conformer": "3", "shape": "H16-N1-C2-O3 6°; N1-C2-C4-C5 171°; C4-C5-C6-C7 -151°; C5-C6-C7-O8 1°; C5-C6-C9-C10 53°", "relative_energy_kj_per_mol": 3.3}
{"conformer": "4", "shape": "H16-N1-C2-O3 -171°; N1-C2-C4-C5 -169°; C4-C5-C6-C7 -80°; C5-C6-C7-O8 -138°; C5-C6-C9-C10 46°", "relative_energy_kj_per_mol": 4.3}